Bonds broken and formed (computed, gas phase, 298.15 K, bond dissociation enthalpies in kJ/mol, from a machine-learned potential, ±2 kJ/mol):

N#CCC=CCBr + CCl (chloromethane) -> CCC#N + ClC=CCBr: ΔH -4 kJ/mol
  broken: C-C in N#CCC=CCBr 395, C-Cl in CCl (chloromethane) 350
  formed: C-C in CCC#N 350, C-Cl in ClC=CCBr 399

C#CCCC=C + ClCl (chlorine) -> C#CC(Cl)CC=C + Cl (hydrogen chloride): ΔH -113 kJ/mol
  broken: C-H in C#CCCC=C 373, Cl-Cl in ClCl (chlorine) 242
  formed: C-Cl in C#CC(Cl)CC=C 297, H-Cl in Cl (hydrogen chloride) 431